Conformers of NS(=O)(=O)c1noc2c1CCCC2 (computed, gas phase, atoms numbered as in the SMILES, hydrogens last, ±0.4 kJ/mol)

conformer: shape | energy above the lowest (kJ/mol)
- 1: H14-N1-S2-O3 179°; N1-S2-C5-N6 0° | 0.0
- 2: H14-N1-S2-O3 -9°; N1-S2-C5-N6 -101° | 11.9
- 3: H14-N1-S2-O3 -10°; N1-S2-C5-N6 -93° | 12.0